## Reaction enthalpies from bond strengths, calculated (gas phase, 298.15 K, bond dissociation enthalpies in kcal/mol, ±0.6 kcal/mol)

COC(=O)N1CCC(CN)CC1=O + Br -> NCBr + COC(=O)N1CCCCC1=O: ΔH 2.0 kcal/mol
  broken: C-C in COC(=O)N1CCC(CN)CC1=O 80.7, Br-H in Br 87.2
  formed: C-Br in NCBr 68.1, C-H in COC(=O)N1CCCCC1=O 97.8